Calculated conformers (isolated molecules, atoms numbered as in the SMILES, hydrogens last, from a machine-learned potential, ±0.1 kcal/mol):

CN(C)[C@@H](SC1CC1)[C@H](N)N(N)[C@@]1(C(=O)O)NCN[C@]1(C#N)NO

conformer: shape, ΔE (kcal/mol)
1: C1-N2-C4-S5 159°; N2-C4-S5-C6 -164°; C4-S5-C6-C7 68°; N2-C4-C9-N10 80°; C4-C9-N10-H38 176°; hydrogen bond N10-H···O15 2.24 Å, 0.00
2: C1-N2-C4-S5 161°; N2-C4-S5-C6 -50°; C4-S5-C6-C7 164°; N2-C4-C9-N10 79°; C4-C9-N10-H38 165°; hydrogen bond N12-H···O15 2.18 Å; hydrogen bond O16-H···N17 1.83 Å; hydrogen bond O24-H···O15 2.04 Å, 1.50
3: C1-N2-C4-S5 -65°; N2-C4-S5-C6 -54°; C4-S5-C6-C7 -137°; N2-C4-C9-N10 -69°; C4-C9-N10-H38 -176°, 5.46
4: C1-N2-C4-S5 -64°; N2-C4-S5-C6 -97°; C4-S5-C6-C7 -134°; N2-C4-C9-N10 169°; C4-C9-N10-H38 61°; hydrogen bond N19-H···N2 2.08 Å, 5.60

CN(C)[C@@H](c1ccc2cc(P(C)C)ncc2c1)c1ncno1

1: C1-N2-C4-C5 -178°; N2-C4-C5-C6 50°; C9-C10-P11-C12 -129°; N2-C4-C18-N19 131°, 0.00
2: C1-N2-C4-C5 62°; N2-C4-C5-C6 47°; C9-C10-P11-C12 121°; N2-C4-C18-N19 131°, 0.55
3: C1-N2-C4-C5 171°; N2-C4-C5-C6 -50°; C9-C10-P11-C12 132°; N2-C4-C18-N19 116°, 0.60
4: C1-N2-C4-C5 163°; N2-C4-C5-C6 159°; C9-C10-P11-C12 128°; N2-C4-C18-N19 99°, 1.01
5: C1-N2-C4-C5 63°; N2-C4-C5-C6 -135°; C9-C10-P11-C12 22°; N2-C4-C18-N19 129°, 1.21

CN(C)[C@@H](c1nnon1)N(C)C#N

1: C1-N2-C4-C5 -56°; N2-C4-C5-N6 72°; N2-C4-N10-C11 56°, 0.00
2: C1-N2-C4-C5 51°; N2-C4-C5-N6 -121°; N2-C4-N10-C11 -60°, 0.77
3: C1-N2-C4-C5 -75°; N2-C4-C5-N6 38°; N2-C4-N10-C11 142°, 1.86
4: C1-N2-C4-C5 -76°; N2-C4-C5-N6 54°; N2-C4-N10-C11 -98°, 2.09

CN(C)[C@@]1(Br)CCC[C@@H]([P@@](C)CC#N)[C@@H]1C(F)(F)F

1: C1-N2-C4-Br5 -79°; C8-C9-P10-C11 -173°; C9-P10-C12-C13 -51°; C9-C15-C16-F17 38°; N2 on C4 axial; Br5 on C4 equatorial; P10 on C9 axial; C16 on C15 axial, 0.00
2: C1-N2-C4-Br5 56°; C8-C9-P10-C11 -74°; C9-P10-C12-C13 -61°; C9-C15-C16-F17 40°; N2 on C4 axial; Br5 on C4 equatorial; P10 on C9 axial; C16 on C15 axial, 0.67
3: C1-N2-C4-Br5 -79°; C8-C9-P10-C11 -174°; C9-P10-C12-C13 -169°; C9-C15-C16-F17 -82°; N2 on C4 axial; Br5 on C4 equatorial; P10 on C9 axial; C16 on C15 axial, 1.27
4: C1-N2-C4-Br5 59°; C8-C9-P10-C11 -81°; C9-P10-C12-C13 102°; C9-C15-C16-F17 -79°; N2 on C4 axial; Br5 on C4 equatorial; P10 on C9 axial; C16 on C15 axial, 2.02